## Conformers of C[C@@H]1[C@@H](CNc2ccncc2)CCCC[C@H]1P(C)C, calculated (gas phase, atoms numbered as in the SMILES, hydrogens last, ±0.4 kJ/mol)

conformer,shape,relative energy (kJ/mol)
1,C2-C3-C4-N5 -171°; C3-C4-N5-C6 66°; C4-N5-C6-C7 -161°; C15-C16-P17-C18 41°,0.00
2,C2-C3-C4-N5 -166°; C3-C4-N5-C6 67°; C4-N5-C6-C7 -162°; C15-C16-P17-C18 -157°,0.13
3,C2-C3-C4-N5 -68°; C3-C4-N5-C6 165°; C4-N5-C6-C7 16°; C15-C16-P17-C18 41°,1.36
4,C2-C3-C4-N5 60°; C3-C4-N5-C6 176°; C4-N5-C6-C7 16°; C15-C16-P17-C18 -60°,4.95